# Ladder of single atoms of C and F, C8F8, computed

Start (Å):
F -0.02 1.16 0.05
C -0.01 2.60 -0.01
F -0.05 3.78 0.01
F 0.04 5.10 -0.07
C 0.05 6.41 0.02
C -0.01 7.61 -0.03
C 2.71 -0.07 -0.14
F 2.67 1.26 0.07
C 2.71 2.45 0.06
C 2.64 3.76 0.09
C 2.61 5.09 -0.07
F 2.68 6.28 -0.02
F 2.68 7.67 0.00
F 1.29 1.45 -0.07
F 1.41 3.97 -0.01
C 1.42 6.55 -0.04

Relaxed: C3F3, C2F3 and C3F2
Energy released: 1592 kcal/mol, ±2%

Relaxed positions (Å):
F -0.31 0.58 0.31
C 0.58 1.57 0.15
F 0.36 2.50 1.08
F -0.88 5.14 -0.06
C -0.30 6.25 -0.40
C 0.10 7.06 -1.47
C 0.32 2.01 -1.28
F 4.43 2.10 -0.60
C 4.10 3.16 0.04
C 3.01 3.94 -0.09
C 2.71 5.11 0.70
F 3.73 5.30 1.52
F 0.80 8.25 0.70
F 1.80 1.08 0.36
F 2.08 3.62 -1.01
C 0.31 7.38 -0.12

Heated to 2200 K, 1.5 ps at each temperature: C5F6 and C3F2

# Spiral of single atoms of N, N28

Start (Å):
N -1.51 -0.13 0.01
N -1.13 -1.50 0.02
N 0.09 -2.13 0.04
N 1.55 -1.84 0.02
N 2.55 -0.85 0.05
N 2.89 0.60 0.11
N 2.40 2.05 0.02
N 1.38 3.03 -0.02
N 0.11 3.49 0.03
N -1.52 3.39 0.06
N -2.78 2.76 0.05
N -3.65 1.74 -0.08
N -4.23 0.25 0.08
N -4.15 -1.22 -0.01
N -3.84 -2.49 0.02
N -2.78 -3.66 0.06
N -1.74 -4.58 -0.06
N -0.20 -4.87 0.00
N 1.32 -5.01 0.06
N 2.73 -4.47 -0.05
N 3.87 -3.74 -0.00
N 4.87 -2.61 0.02
N 5.46 -1.25 -0.03
N 5.61 0.31 0.05
N 5.45 1.63 -0.02
N 5.07 3.10 0.05
N 4.09 4.25 -0.01
N 3.15 5.28 0.11

Relaxed: 4 N3 and 8 N2 (nitrogen)
Energy released: 1428 kcal/mol, ±2%

Relaxed positions (Å):
N -2.92 1.32 0.13
N -2.14 0.61 0.41
N 0.28 -1.94 0.06
N 0.93 -1.29 0.65
N 4.81 -1.57 -0.80
N 4.00 -0.83 -0.69
N 3.72 2.26 0.12
N 2.58 2.05 -0.09
N 1.44 1.86 -0.31
N -4.91 4.16 0.03
N -5.43 3.22 -0.46
N -5.96 2.29 -0.94
N -7.47 0.33 0.84
N -6.67 -0.34 0.30
N -5.86 -1.01 -0.23
N -2.27 -4.57 0.36
N -1.94 -5.61 0.21
N 1.30 -6.84 0.28
N 1.02 -7.23 1.26
N 3.79 -4.66 -0.38
N 4.59 -5.41 -0.36
N 7.78 -2.04 1.04
N 8.23 -2.04 0.04
N 6.76 1.26 0.13
N 6.70 2.42 -0.07
N 6.64 3.58 -0.28
N 2.84 5.28 -0.37
N 3.22 6.31 -0.29